# Isomers, calculated (isolated molecules, 298.15 K)

## C6H9N7OS (±1 kJ/mol)

isomer: relative enthalpy (kJ/mol)
- N#C[C@](O)(c1nnns1)[C@H]1C[C@H](N)NN1: 0.0
- N#C[C@](O)(c1nnns1)[C@H]1C[C@@H](N)NN1: 5.5
- N#C[C@](O)(c1nnns1)[C@@H]1C[C@H](N)NN1: 6.4
- N#C[C@](O)(c1nnns1)[C@@H]1C[C@@H](N)NN1: 18.7

## C7H10O3S (±0.9 kJ/mol)

- CSC/C=C/C(=O)CC(=O)O: 0.0
- CSC/C=C\C(=O)CC(=O)O: 7.3

## C3H7O5PS (±1.9 kJ/mol)

- CSCC(=O)OP(=O)(O)O: 0.0
- O=C(CP(=O)(O)O)OCS: 64.7
- C[S@](=O)/C=C\OP(=O)(O)O: 155.0

## C4H9N3O (±0.8 kJ/mol)

- CC(=O)N[C@H]1N[C@@H]1N: 0.0
- CC(=O)N[C@H]1N[C@H]1N: 2.9

## C4H8N2O (±0.7 kJ/mol)

- N[C@H]1N[C@@H]1[C@@H]1CO1: 0.0
- N[C@H]1N[C@@H]1[C@H]1CO1: 2.4
- N[C@H]1N[C@H]1[C@H]1CO1: 5.1
- N[C@H]1N[C@H]1[C@@H]1CO1: 7.5

## C8H16N2S (±0.9 kJ/mol)

- CN(C)[C@]12NCC[C@H]1CCS2: 0.0
- CN(C)[C@]12NCC[C@@H]1CCS2: 61.5